**Computed electron affinities of radicals (isolated molecules, 298.15 K, machine-learned potential, ±2 kJ/mol)**

radical: anion; electron affinity (kJ/mol)
C[Si](C)(C)C(=O)[CH]C(=O)Br: C[Si](C)(C)C(=O)[CH-]C(=O)Br; 355
C[Si](C)(C)C(=O)[CH]C(=O)O: C[Si](C)(C)C(=O)[CH-]C(=O)O; 327
C[Si](C)(C)C(=O)CC([O])=O: C[Si](C)(C)C(=O)CC(=O)[O-]; 395